## Reaction energies (calculated, gas phase, 298.15 K, from a machine-learned potential, ±0.7 kcal/mol)

reaction,type,ΔH (kcal/mol),Gibbs energy of reaction (kcal/mol)
COc1ncccc1C(C)C + nitric acid (O[N+](=O)[O-]) = COc1ncc([N+](=O)[O-])cc1C(C)C + water (O),nitration of the aromatic ring with nitric acid,-30.3,-29.0
COc1ncccc1C(C)C + methane (C) = ethane (CC) + CCc1cccnc1OC,exchange of groups with methane,3.4,2.2
COc1ncccc1N + chlorine (ClCl) = COc1nccc(Cl)c1N + hydrogen chloride (Cl),chlorination of the aromatic ring,-30.5,-29.9
COc1ncccc1N + nitric acid (O[N+](=O)[O-]) = COc1nccc([N+](=O)[O-])c1N + water (O),nitration of the aromatic ring with nitric acid,-31.7,-30.7
COc1ncccc1N(C)C + chlorine (ClCl) = COc1ncc(Cl)cc1N(C)C + hydrogen chloride (Cl),chlorination of the aromatic ring,-28.7,-28.3
COc1ncccc1N(C)C + chlorine (ClCl) = COc1nccc(Cl)c1N(C)C + hydrogen chloride (Cl),chlorination of the aromatic ring,-26.5,-26.6
COc1ncccc1NC(C)=O + chlorine (ClCl) = COc1ncccc1NC(=O)CCl + hydrogen chloride (Cl),chlorination of a saturated carbon,-26.6,-25.4
COc1ncccc1NC(C)=O + chlorine (ClCl) = CC(=O)Nc1cccnc1OCCl + hydrogen chloride (Cl),chlorination of a saturated carbon,-29.1,-28.4